## Electron affinities of radicals, computed (isolated molecules, 298.15 K, from a machine-learned potential, ±0.02 eV)

| radical | anion | electron affinity (eV) |
| --- | --- | --- |
| COC(=O)[CH]S(=O)(=O)NCC(N)=O | COC(=O)[CH-]S(=O)(=O)NCC(N)=O | 3.388 |
| COC(=O)CS(=O)(=O)[N]CC(N)=O | COC(=O)CS(=O)(=O)[N-]CC(N)=O | 3.820 |
| COC(=O)CS(=O)(=O)N[CH]C(N)=O | COC(=O)CS(=O)(=O)N[CH-]C(N)=O | 2.170 |
| COC(=O)CS(=O)(=O)NCC([NH])=O | COC(=O)CS(=O)(=O)NCC([NH-])=O | 3.560 |
| CSc1cccc(C(=O)OCC[O])c1 | CSc1cccc(C(=O)OCC[O-])c1 | 2.497 |
| CSC1CCC[C](S(C)(=O)=O)C1 | CSC1CCC[C-](S(C)(=O)=O)C1 | 2.006 |
| [CH2]S(=O)(=O)C1CCCC(SC)C1 | [CH2-]S(=O)(=O)C1CCCC(SC)C1 | 2.392 |
| [CH2]S(=O)(=O)c1nc2ccc(F)cc2[nH]1 | [CH2-]S(=O)(=O)c1nc2ccc(F)cc2[nH]1 | 2.884 |
| CS(=O)(=O)C1=Nc2ccc(F)cc2[N]1 | CS(=O)(=O)c1nc2ccc(F)cc2[n-]1 | 4.058 |
| O=Cc1cccc(C(=O)[CH]CO)c1 | O=Cc1cccc(C(=O)[CH-]CO)c1 | 2.693 |
| [O]CCC(=O)c1cccc(C=O)c1 | O=Cc1cccc(C(=O)CC[O-])c1 | 2.734 |
| [C]#Cc1nnn(CC(=O)c2cnsc2C(=O)OC)n1 | [C-]#Cc1nnn(CC(=O)c2cnsc2C(=O)OC)n1 | 4.032 |
| C#Cc1nnn([CH]C(=O)c2cnsc2C(=O)OC)n1 | C#Cc1nnn([CH-]C(=O)c2cnsc2C(=O)OC)n1 | 3.124 |
| N#C[CH]NCC#N | N#C[CH-]NCC#N | 1.644 |
| N#CC[N]CC#N | N#CC[N-]CC#N | 2.391 |